# Geometry, computed (isolated molecules, Å, at the energy minimum)

26
C11H12O3
H 2.1525 1.4584 3.2206
H -0.8936 -0.5827 -2.3347
H -0.4422 4.5050 1.7038
H -1.0401 -3.0055 -2.8937
H -1.4619 2.8506 0.1642
C -0.6723 2.5631 0.8435
C 0.9675 -2.5277 -2.5043
H -1.3643 -2.0068 0.7351
C -0.2701 -0.8523 -0.3102
O -0.8556 0.4109 -0.0535
C 2.1100 -2.3769 -2.8561
C 1.3645 1.7749 2.5519
C -0.9836 -1.3475 -1.5608
O -0.4383 -1.7366 0.7501
C -0.0940 3.4818 1.7059
H 1.1085 -0.1922 1.7265
C -0.2272 1.2435 0.8379
C 0.7889 0.8373 1.6969
H 0.8018 -0.7403 -0.4730
H -0.4870 -3.4092 -1.2724
H 1.3828 3.8098 3.2344
H 3.1174 -2.2621 -3.1704
C 0.9317 3.0933 2.5638
O -2.3459 -1.5857 -1.2394
H -2.7310 -0.7376 -0.9997
C -0.4185 -2.6654 -2.0663

Structure: C#CC[C@@H](O)[C@H](O)Oc1ccccc1

30
C11H14N2O3
H 2.9277 -0.1556 -3.8883
C 1.7223 0.2840 1.8191
C 2.0612 1.0841 -0.4337
N 1.2148 0.2340 -3.3102
H -2.4873 -3.3106 2.9166
H -0.6368 -0.9631 -0.2886
H 3.2821 1.6231 1.2449
H 2.0027 0.2447 2.8617
C -1.1286 -1.9683 1.9548
C 0.2250 -0.4171 0.0625
H -0.8188 -2.6748 1.1804
O -2.9070 1.4091 -2.5126
H -1.9027 -1.3189 1.5370
C 0.6177 -0.4596 1.3954
H -0.3464 2.8058 -1.2755
C 0.9548 0.3544 -0.8504
N -0.8823 0.4446 -2.5081
H 2.6203 1.6717 -1.1447
H -1.2259 1.9051 -0.0520
C -1.6319 -2.6904 3.1786
C -1.7815 1.3998 -2.0600
H -1.1839 -0.0017 -3.3614
H -0.8528 -3.3271 3.5919
C -1.3189 2.3876 -1.0234
C 0.4974 0.3815 -2.2556
O -0.0114 -1.1835 2.3547
C 2.4307 1.0490 0.9085
H -2.0636 3.1740 -0.9686
O 2.5623 -0.0038 -3.0141
H -1.9392 -1.9779 3.9411

Structure: CCOc1cccc(/C(=N\O)NC(C)=O)c1

21
C7H12O2
H 0.2595 1.5857 1.9971
H 0.6788 0.1570 -3.3504
H -1.9568 1.0141 2.9883
C -1.5896 0.3917 2.1874
C -1.5021 0.9731 0.8063
H -0.7059 -1.4277 -1.5045
O -0.6418 -0.9952 -2.3616
C 1.0960 0.2964 -1.2417
H -1.7118 0.3158 -0.0230
H -1.8026 2.0005 0.6690
H 1.3875 -1.3030 -2.6606
O 0.1615 -1.4059 0.3576
C 1.2950 -0.6050 -0.0561
C 0.6754 -0.4904 -2.4756
H -1.8417 -0.6558 2.2609
C 0.6649 -0.4067 1.2533
H 1.1798 -0.8366 2.1075
C -0.2477 0.7208 1.5898
H 2.2118 -1.1871 -0.0723
H 2.0436 0.8026 -1.4408
H 0.3462 1.0558 -1.0306

Structure: OCC[C@@H]1O[C@@H]1C1CC1

43
C19H19N5
C 2.1514 -1.4128 -0.0453
C 1.9452 -0.0288 -0.6862
H -1.0424 -0.4036 -2.4523
C 2.0624 -0.6235 3.5666
H 2.1645 -1.9057 6.6166
N 0.5918 0.2853 -1.0696
C 2.1353 -1.7881 4.3943
H -3.0927 4.0883 0.7288
C -2.9028 3.2637 0.0559
H 2.3310 -2.5142 1.8609
H -5.4841 1.6287 -2.6278
C 2.0122 0.4686 4.4027
H 2.3848 0.7366 -0.0402
H 3.7534 -2.4918 -1.2457
H 3.5978 0.2974 -2.1934
H -4.8493 3.2623 -0.8279
N 2.0325 -0.4847 2.1735
H -3.4595 -2.3327 -4.0276
C -3.5578 1.7278 -1.6504
H 2.3661 -0.9153 -2.6185
H 1.4274 -2.1165 -0.4637
H 1.9481 1.5142 4.1625
C 0.0421 1.2508 -0.4471
C -2.0127 0.0644 -2.4671
C -2.9967 -0.3749 -3.3208
H 2.0327 0.5920 6.5060
C 2.1296 -1.3546 5.6943
H -1.7547 -1.8849 -4.2072
C -3.8683 2.8081 -0.7997
N -4.2392 0.1900 -3.3747
C -2.7764 -1.5172 -4.2628
H 4.3145 -1.1315 -0.2487
H 2.1739 -2.8179 4.0857
C -2.2733 1.1477 -1.5954
C -4.4926 1.1913 -2.5716
N 2.0583 0.0133 5.6895
N -1.6610 2.7280 0.1253
C 2.9190 -0.4553 -1.8007
C 2.1733 -1.5164 1.4386
H 0.5647 1.8240 0.3227
C -1.3450 1.7118 -0.6592
C 3.4851 -1.5214 -0.8367
H -2.9886 -1.2026 -5.2836

Structure: Cc1cc2c(/C=N/[C@@H]3CC[C@H]3/C=N/c3cc[nH]c3)nccc2cn1

43
C19H19N5
H 0.7115 -0.9042 2.5863
H 3.0474 -3.3645 1.7597
H 3.0133 -5.8056 0.5627
H -3.0638 2.8216 3.3948
C -2.1197 1.1436 0.5915
H -4.4415 3.5245 1.3587
H 1.0820 2.7504 -3.1507
H 0.8196 0.3712 3.8177
C -1.7287 0.1441 -1.7172
C 2.4170 1.8344 -1.5586
H -0.3331 -0.9344 4.0262
N -0.5089 0.2015 -2.0741
C 2.6366 -3.6215 0.7994
C -2.5211 2.1278 2.7613
H -4.8952 3.1957 -1.0601
C 2.6325 -4.8628 0.2150
C -1.1295 0.3564 1.2207
C -2.8501 2.0503 1.3836
N 1.7892 -1.3627 0.1295
C -0.8950 0.5114 2.5663
N 2.0198 -4.7542 -1.0041
C -4.1158 2.6400 -0.5578
N -3.4234 1.7702 -1.3407
H 2.5099 2.8081 -1.0825
N -1.5914 1.4050 3.3330
C 1.3301 1.8162 -2.6530
C 2.0170 -2.7266 -0.1157
H -0.5514 -0.3658 0.6606
H -0.2289 2.0982 -1.1376
H 1.4321 1.1088 0.3502
C 0.1421 -0.2936 3.2835
H 1.8355 -5.5184 -1.6241
H 1.5199 1.0474 -3.4000
H 2.2055 -0.9081 -1.8449
H -2.3343 -0.6546 -2.1399
H 1.0832 -3.1651 -2.0970
C 1.8895 -0.5595 -0.8560
C 1.6353 -3.4579 -1.2217
C -2.4504 1.0733 -0.7945
H 3.4083 1.4775 -1.8299
C 1.5423 0.8788 -0.7067
C -3.8654 2.8186 0.7764
C 0.3282 1.2846 -1.6100

Structure: Cc1cc2c(/C=N\[C@@H]3CC[C@@H]3/C=N/c3cc[nH]c3)nccc2cn1

18
C5H9FO3
C 0.5347 -0.4369 -2.0304
C 0.3084 -0.1871 0.4689
C 0.4051 0.5356 -0.8820
O 1.3138 1.4935 1.8092
H -2.2677 0.0849 0.8457
H -0.4817 1.1496 -1.0339
H -0.6854 -1.9965 -0.1451
C 0.1641 0.8480 1.5542
H 1.3561 -1.1372 -1.8676
H 1.2768 1.1890 -0.8789
O -2.0869 -0.5913 0.1849
O -0.8645 1.1074 2.1315
H 1.2436 -0.7238 0.6490
H -0.3870 -0.9913 -2.1967
H 1.1143 2.1575 2.4820
F 0.8115 0.2676 -3.1926
C -0.8549 -1.1738 0.5471
H -0.9003 -1.5952 1.5548

Structure: O=C(O)[C@@H](CO)CCF